Reaction enthalpies from bond strengths (computed, gas phase, 298.15 K, bond dissociation enthalpies in kJ/mol, ±1.8 kJ/mol)

CCCC=NO + hydrogen chloride (Cl) -> CCC(Cl)C=NO + hydrogen ([H][H]); broken C-H in CCCC=NO 356, Cl-H in hydrogen chloride (Cl) 431; formed C-Cl in CCC(Cl)C=NO 291, H-H in hydrogen ([H][H]) 435; ΔH 787 - 726 = 61 kJ/mol